**Reaction enthalpies from bond strengths, calculated (gas phase, 298.15 K, bond dissociation enthalpies in kJ/mol, from a machine-learned potential, ±2 kJ/mol)**

CC=NC(C)=O + F → CC(=O)N=CCF + [H][H]; broken C-H in CC=NC(C)=O 380.1, F-H in F 570.3; formed C-F in CC(=O)N=CCF 409.8, H-H in [H][H] 435.4; ΔH 950.4 - 845.2 = 105.2 kJ/mol

CCC=NC(=O)CO + CCl → CC=NC(=O)CO + CCCl; broken C-C in CCC=NC(=O)CO 389.6, C-Cl in CCl 349.7; formed C-C in CC=NC(=O)CO 392.9, C-Cl in CCCl 354.2; ΔH 739.3 - 747.1 = -7.8 kJ/mol

COC=NC(C)=O + C → CC(C)=O + COC=N; broken C-N in COC=NC(C)=O 355.9, C-H in C 438.0; formed C-C in CC(C)=O 352.2, N-H in COC=N 414.8; ΔH 793.9 - 767.0 = 26.9 kJ/mol

CSC=NC(C)=O + CCl → C + CC(=O)N=CSCCl; broken H-C in CSC=NC(C)=O 400.5, C-Cl in CCl 349.7; formed H-C in C 438.0, C-Cl in CC(=O)N=CSCCl 313.5; ΔH 750.2 - 751.5 = -1.3 kJ/mol